Computed bonds broken and formed (gas phase, 298.15 K, bond dissociation enthalpies in kcal/mol, ±0.6 kcal/mol)

C1=CCCCC1 + OO -> O + OC1=CCCCC1
Broken: H-C in C1=CCCCC1 109.2, O-O in OO 50.1
Formed: H-O in O 118.6, C-O in OC1=CCCCC1 110.1
ΔH = 159.3 - 228.7 = -69.4 kcal/mol

C=C(C)C1C=CCCC1CC#N + OO -> C=C(C)C1C=CCCC1O + N#CCO
Broken: C-C in C=C(C)C1C=CCCC1CC#N 83.9, O-O in OO 50.1
Formed: C-O in C=C(C)C1C=CCCC1O 96.4, C-O in N#CCO 83.3
ΔH = 134.0 - 179.7 = -45.7 kcal/mol

C=C(C)C1CCC=CC1c1ccccc1 + F -> CF + C=CC1CCC=CC1c1ccccc1
Broken: C-C in C=C(C)C1CCC=CC1c1ccccc1 98.9, F-H in F 136.3
Formed: C-F in CF 110.3, C-H in C=CC1CCC=CC1c1ccccc1 108.0
ΔH = 235.2 - 218.3 = 16.9 kcal/mol